## Calculated conformers (gas phase, atoms numbered as in the SMILES, hydrogens last, from a machine-learned potential, ±0.004 eV)

### CC(=O)O[C@@H]1C(=O)NC(=O)[C@@H]1CF

conformer	shape	energy above the lowest (eV)
1	C1-C2-O4-C5 177°; C2-O4-C5-C6 -164°; C9-C11-C12-F13 -57°	0.000
2	C1-C2-O4-C5 -175°; C2-O4-C5-C6 -152°; C9-C11-C12-F13 172°	0.027
3	C1-C2-O4-C5 -177°; C2-O4-C5-C6 48°; C9-C11-C12-F13 168°	0.041
4	C1-C2-O4-C5 178°; C2-O4-C5-C6 41°; C9-C11-C12-F13 -62°	0.122

### CC(=O)O[C@@H]1C(=O)NC(=O)[C@H]1CF

conformer	shape	energy above the lowest (eV)
1	C1-C2-O4-C5 177°; C2-O4-C5-C6 -168°; C9-C11-C12-F13 63°	0.000
2	C1-C2-O4-C5 177°; C2-O4-C5-C6 -169°; C9-C11-C12-F13 63°	0.013
3	C1-C2-O4-C5 174°; C2-O4-C5-C6 -99°; C9-C11-C12-F13 65°	0.040
4	C1-C2-O4-C5 -180°; C2-O4-C5-C6 -106°; C9-C11-C12-F13 -178°	0.080
5	C1-C2-O4-C5 -176°; C2-O4-C5-C6 52°; C9-C11-C12-F13 -77°	0.143

### CC(=O)O[C@@H]1C(=O)NC(=O)[C@H]1Cc1ccccc1

conformer	shape	energy above the lowest (eV)
1	C1-C2-O4-C5 178°; C2-O4-C5-C6 -155°; C9-C11-C12-C13 66°; C11-C12-C13-C14 96°	0.000
2	C1-C2-O4-C5 -177°; C2-O4-C5-C6 52°; C9-C11-C12-C13 66°; C11-C12-C13-C14 97°	0.009
3	C1-C2-O4-C5 -176°; C2-O4-C5-C6 -108°; C9-C11-C12-C13 -177°; C11-C12-C13-C14 81°	0.022
4	C1-C2-O4-C5 -179°; C2-O4-C5-C6 55°; C9-C11-C12-C13 -177°; C11-C12-C13-C14 74°	0.043

### CC(=O)O[C@@H]1C(=O)NC(=O)[C@@H]1OC(C)=O

conformer	shape	energy above the lowest (eV)
1	C1-C2-O4-C5 -179°; C2-O4-C5-C6 50°; C9-C11-O12-C13 160°; C11-O12-C13-C14 179°	0.000
2	C1-C2-O4-C5 -179°; C2-O4-C5-C6 -163°; C9-C11-O12-C13 138°; C11-O12-C13-C14 173°	0.007
3	C1-C2-O4-C5 -175°; C2-O4-C5-C6 47°; C9-C11-O12-C13 -22°; C11-O12-C13-C14 -176°	0.235
4	C1-C2-O4-C5 3°; C2-O4-C5-C6 -99°; C9-C11-O12-C13 179°; C11-O12-C13-C14 174°	0.272

### CC(=O)O[C@@H]1C(=O)NC(=O)[C@H]1OC(C)=O

conformer	shape	energy above the lowest (eV)
1	C1-C2-O4-C5 -175°; C2-O4-C5-C6 53°; C9-C11-O12-C13 53°; C11-O12-C13-C14 -175°	0.000
2	C1-C2-O4-C5 -174°; C2-O4-C5-C6 -152°; C9-C11-O12-C13 -152°; C11-O12-C13-C14 -174°	0.047
3	C1-C2-O4-C5 176°; C2-O4-C5-C6 -150°; C9-C11-O12-C13 56°; C11-O12-C13-C14 179°	0.048
4	C1-C2-O4-C5 -178°; C2-O4-C5-C6 54°; C9-C11-O12-C13 -118°; C11-O12-C13-C14 176°	0.055
5	C1-C2-O4-C5 175°; C2-O4-C5-C6 -110°; C9-C11-O12-C13 53°; C11-O12-C13-C14 -176°	0.056

### CC(=O)O[C@@H]1C(=O)NC(=O)[C@@H]1OC(F)(F)F

conformer	shape	energy above the lowest (eV)
1	C1-C2-O4-C5 178°; C2-O4-C5-C6 52°; C9-C11-O12-C13 143°; C11-O12-C13-F14 -66°	0.000
2	C1-C2-O4-C5 -179°; C2-O4-C5-C6 -151°; C9-C11-O12-C13 134°; C11-O12-C13-F14 60°	0.032
3	C1-C2-O4-C5 180°; C2-O4-C5-C6 -152°; C9-C11-O12-C13 135°; C11-O12-C13-F14 -62°	0.033